Bond strengths (calculated, isolated molecules, 298.15 K, some bonds left out, ±0.5 kcal/mol)

C#COC(=O)c1cc(C#N)c(C(=O)OC)nn1

bond: radicals formed; bond dissociation enthalpy (kcal/mol)
C-O: C#C[O] + COC(=O)c1nnc([C]=O)cc1C#N; 59.1
C-O: C#COC(=O)c1cc(C#N)c(C([O])=O)nn1 + methyl radical ([CH3]); 90.3
C-O: C#COC(=O)c1cc(C#N)c([C]=O)nn1 + methoxy radical (C[O]); 96.8
C-C: C#COC(=O)c1cc(C#N)[c]nn1 + CO[C]=O; 99.0
C-H: C#COC(=O)c1cc(C#N)c(C(=O)O[CH2])nn1 + hydrogen atom ([H]); 99.8
C-C: C#CO[C]=O + COC(=O)c1nn[c]cc1C#N; 100.8
C-O: [C]#C + COC(=O)c1nnc(C([O])=O)cc1C#N; 110.3
C-H: C#COC(=O)c1[c]c(C#N)c(C(=O)OC)nn1 + hydrogen atom ([H]); 115.9
C-C: C#COC(=O)c1c[c]c(C(=O)OC)nn1 + [C]#N; 126.3
C-H: [C]#COC(=O)c1cc(C#N)c(C(=O)OC)nn1 + hydrogen atom ([H]); 132.4

C1CC2NCOC2CN1

C-H: [CH]1NCCC2NCOC12 + hydrogen atom ([H]); 91.7
N-H: C1CC2[N]COC2CN1 + hydrogen atom ([H]); 92.6
C-H: [CH]1NC2CCNCC2O1 + hydrogen atom ([H]); 93.8
C-H: C1CC2NCO[C]2CN1 + hydrogen atom ([H]); 94.3
C-H: C1C[C]2NCOC2CN1 + hydrogen atom ([H]); 94.7
C-H: [CH]1CC2NCOC2CN1 + hydrogen atom ([H]); 95.8
N-H: C1CC2NCOC2C[N]1 + hydrogen atom ([H]); 96.2
C-H: [CH]1CNCC2OCNC12 + hydrogen atom ([H]); 98.6

CC(C)c1cc(N)on1

C-C: methyl radical ([CH3]) + C[CH]c1cc(N)on1; 79.6
N-H: CC(C)c1cc([NH])on1 + hydrogen atom ([H]); 86.7
C-H: C[C](C)c1cc(N)on1 + hydrogen atom ([H]); 88.1
C-H: [CH2]C(C)c1cc(N)on1 + hydrogen atom ([H]); 102.0
C-C: isopropyl radical (C[CH]C) + Nc1c[c]no1; 106.7
C-N: CC(C)c1c[c]on1 + amino radical ([NH2]); 111.9
C-H: CC(C)c1[c]c(N)on1 + hydrogen atom ([H]); 121.2

CCCOC(F)(F)F

C-C: ethyl radical ([CH2]C) + [CH2]OC(F)(F)F; 91.0
C-C: methyl radical ([CH3]) + [CH2]COC(F)(F)F; 91.2
C-H: CC[CH]OC(F)(F)F + hydrogen atom ([H]); 99.3
C-O: [CH2]CC + [O]C(F)(F)F; 99.8
C-H: C[CH]COC(F)(F)F + hydrogen atom ([H]); 100.1
C-H: [CH2]CCOC(F)(F)F + hydrogen atom ([H]); 101.9
C-O: CCC[O] + F[C](F)F; 105.5
C-F: CCCO[C](F)F + fluorine atom ([F]); 128.3

NN1CCC(Br)C1

N-N: amino radical ([NH2]) + BrC1CC[N]C1; 59.8
C-Br: NN1C[CH]CC1 + bromine atom ([Br]); 68.5
N-H: [NH]N1CCC(Br)C1 + hydrogen atom ([H]); 81.0
C-H: NN1[CH]CC(Br)C1 + hydrogen atom ([H]); 91.6
C-H: NN1C[CH]C(Br)C1 + hydrogen atom ([H]); 95.6
C-H: NN1CC[C](Br)C1 + hydrogen atom ([H]); 96.2

O=C1CCC(S)CC1

C-S: O=C1CC[CH]CC1 + sulfanyl radical ([SH]); 74.5
S-H: O=C1CCC([S])CC1 + hydrogen atom ([H]); 87.6
C-H: O=C1[CH]CC(S)CC1 + hydrogen atom ([H]); 91.7
C-H: O=C1CC[C](S)CC1 + hydrogen atom ([H]); 93.4
C-H: O=C1C[CH]C(S)CC1 + hydrogen atom ([H]); 98.2

CN(C)Cc1ccccc1

C-N: C[N]C + benzyl radical ([CH2]c1ccccc1); 67.8
C-N: methyl radical ([CH3]) + C[N]Cc1ccccc1; 79.6
C-H: CN(C)[CH]c1ccccc1 + hydrogen atom ([H]); 84.4
C-H: [CH2]N(C)Cc1ccccc1 + hydrogen atom ([H]); 92.6
C-C: [CH2]N(C)C + phenyl radical ([c]1ccccc1); 94.9
C-H: CN(C)Cc1c[c]ccc1 + hydrogen atom ([H]); 112.4
C-H: CN(C)Cc1[c]cccc1 + hydrogen atom ([H]); 112.7
C-H: CN(C)Cc1cc[c]cc1 + hydrogen atom ([H]); 112.8

CN(C)c1ccc(O)o1

C-N: methyl radical ([CH3]) + C[N]c1ccc(O)o1; 57.3
O-H: CN(C)c1ccc([O])o1 + hydrogen atom ([H]); 58.0
C-H: [CH2]N(C)c1ccc(O)o1 + hydrogen atom ([H]); 92.9
C-H: CN(C)c1[c]cc(O)o1 + hydrogen atom ([H]); 116.5
C-O: CN(C)c1cc[c]o1 + hydroxyl radical ([OH]); 117.0
C-H: CN(C)c1c[c]c(O)o1 + hydrogen atom ([H]); 117.1